A distorted molecule, calculated forces (nN, ±0.014) and positions (pm). Atoms in the order of the SMILES, hydrogens last

# CC(=O)OCCCC#N

Energy above the relaxed shape: 892 zJ

atom,Fx (nN),Fy (nN),Fz (nN),x (pm),y (pm),z (pm)
C1,0.326,-3.791,6.139,140.8,229.2,-73.4
C2,-4.363,8.881,10.474,130.7,61.8,-71.4
O3,0.814,-2.455,-2.249,164.7,-21.3,-143.8
O4,0.704,-6.718,-6.231,78.5,46.6,76.5
C5,3.102,4.979,0.425,50.8,-118.0,86.8
C6,7.892,-7.388,7.534,-69.7,-157.8,-12.4
C7,-17.286,4.037,5.452,-174.6,-83.1,33.5
C8,2.037,-0.430,0.619,-199.8,50.6,-24.1
N9,-0.655,0.033,-0.302,-199.9,159.2,-64.0
H10,1.291,-2.378,-1.935,51.3,297.3,-59.5
H11,-1.458,-1.027,-3.550,201.2,251.1,26.5
H12,2.095,3.352,-3.776,204.7,217.0,-153.1
H13,-2.768,0.630,2.824,149.4,-159.5,39.2
H14,0.397,-2.154,-5.868,34.8,-108.4,210.5
H15,0.778,0.411,-2.972,-41.5,-152.3,-111.6
H16,-0.324,3.258,-1.751,-78.7,-270.9,22.0
H17,5.540,1.871,0.933,-296.6,-136.7,7.6
H18,1.877,-1.108,-5.764,-195.2,-66.4,159.5